**Geometry (calculated, gas phase, Å, at the energy minimum)**

COC(=O)CC[C@H](C)Br, C6H11BrO2:

Rotational constants (GHz): 2.003, 0.527, 0.468

20
COC(=O)CC[C@H](C)Br
C -1.1427 0.7559 1.1142
H -3.1498 0.9782 0.4274
H 1.6807 -3.2242 -0.5025
H -1.1124 1.0705 -0.9703
C 0.9217 0.7281 -0.3978
H -1.1355 -0.3299 1.1123
H 1.3963 1.2522 -1.2286
C -0.4581 1.2991 -0.1256
C -2.5464 1.2914 1.2810
Br -0.0967 1.2318 2.7127
H -0.3917 2.3849 -0.0441
H 3.2315 -2.8573 -1.3081
H -3.0075 0.9132 2.1900
O 2.1243 -1.2309 -0.8810
H -2.5399 2.3798 1.3221
H 1.6946 -2.7651 -2.2128
O -0.1122 -1.3860 -0.9386
C 0.8860 -0.7327 -0.7603
H 1.5803 0.8542 0.4613
C 2.1775 -2.6131 -1.2512

FC(F)[C@]12C[C@H](F)N[C@H]3CCC[C@H]3[C@H]1CCCS2, C13H20F3NS:

Rotational constants (GHz): 0.505, 0.339, 0.304

38
FC(F)[C@]12C[C@H](F)N[C@H]3CCC[C@H]3[C@H]1CCCS2
H -1.7341 3.4220 -1.2256
F 2.9857 0.5761 -1.0187
H 1.0190 -0.2112 -2.2870
H -2.4564 -0.9592 -1.3986
F 3.3675 -0.4709 0.8465
H -0.6987 2.2678 1.3852
C -0.6076 -1.5192 -1.9295
C -1.2880 0.7309 -1.2508
H 2.3964 -1.8991 2.4236
H -1.1483 1.0702 -2.2845
H 0.7199 1.5187 -1.1112
H -0.7985 -2.5632 -1.6920
C 0.8449 -1.1328 -1.7330
C 2.8017 -0.6178 -0.3802
H -3.3207 1.5327 -1.3590
S 1.1846 -2.5997 0.4897
H -2.5296 3.4275 0.3449
H -1.0704 -1.0993 1.1245
H -2.8124 0.9698 0.2408
C 0.3875 -1.0883 2.7150
C -0.3741 -0.4051 1.5848
H -0.3306 -1.5208 3.4120
H 0.9560 -0.3382 3.2688
C -0.0624 1.2128 -0.4177
C 1.3647 -2.1810 2.2397
H 0.1812 3.2848 0.2636
C 0.5686 0.1665 0.5201
H 3.3596 -1.3819 -0.9199
H 1.3457 0.7094 1.0695
C -0.5484 2.4790 0.3262
C 1.3141 -0.9492 -0.2820
C -1.8911 2.8418 -0.3141
N -1.4971 -0.7087 -1.2063
H 1.4541 -1.9017 -2.2123
H -0.9656 0.4034 2.0152
C -2.4802 1.4814 -0.6669
F -0.8208 -1.4233 -3.3336
H 1.1841 -3.1244 2.7525

FC(F)[C@]12C[C@H](F)N[C@@H]3CCC[C@H]3[C@@H]1CCCS2, C13H20F3NS:

Rotational constants (GHz): 0.521, 0.368, 0.262

38
FC(F)[C@]12C[C@H](F)N[C@@H]3CCC[C@H]3[C@@H]1CCCS2
C -0.4330 1.7203 1.2805
H -0.9331 2.4644 0.6614
H 1.3726 0.2126 -3.2698
C 0.6085 -2.6472 -0.6022
H -1.4616 1.1917 -3.6692
C -1.1355 1.6864 2.6307
S -0.5982 -0.9974 2.9138
H 1.1440 0.8904 -0.8435
F 1.7770 -3.2603 -0.1630
H 0.0331 -3.4560 -1.0683
C -0.4575 0.3886 0.5148
H -1.0024 -1.0019 -1.8368
C 0.0265 -0.6074 -1.8396
H -1.0895 2.6797 3.0830
H 0.5104 0.9298 3.8174
H -0.1157 -2.9509 1.3296
C -0.5210 0.6777 3.5802
H -1.7373 1.6378 -1.4199
C 0.3004 0.0137 -3.2020
H 0.0286 -0.6454 -4.0261
H -0.3279 2.6780 -1.4619
C 1.7029 -0.7219 1.4006
H 2.2021 -0.7577 0.4348
H -1.2407 -2.0879 0.3055
C -0.4944 1.3243 -3.1866
H -2.1904 1.4411 2.4866
C -0.1903 -2.1492 0.5928
H 0.0259 2.1115 -3.7277
H -1.5128 0.1045 0.4101
N 1.0076 -1.6344 -1.5297
H 0.5965 2.0563 1.4055
F 2.0793 0.4328 2.0275
C 0.0887 0.6001 -0.9003
H -1.0820 0.6209 4.5129
C -0.6798 1.6751 -1.6913
H 1.3420 -2.0726 -2.3770
F 2.1754 -1.7372 2.1582
C 0.1815 -0.8100 1.2690

C=C(C)CSCN, C5H11NS:

Rotational constants (GHz): 3.216, 1.490, 1.192

18
C=C(C)CSCN
C 1.0871 -1.4409 -0.3278
H -0.6955 0.3538 -1.5324
H -3.3356 0.0793 -0.3106
H 0.2023 -2.0588 -0.4034
H 2.6606 0.5261 1.6349
H 1.9539 -1.7248 -0.9092
H 3.1214 0.1840 -0.0380
C -0.1100 0.0222 1.2461
H 0.1480 0.3066 2.2667
H -2.7597 -0.7429 -1.6020
N -2.4970 -0.2972 -0.7323
C -1.5398 0.7683 -0.9828
H -0.8382 -0.7847 1.2748
H 2.0564 1.5475 0.3402
C 1.1071 -0.3657 0.4649
S -0.9374 1.4871 0.5539
H -1.9318 1.6207 -1.5448
C 2.3082 0.5195 0.6017

CC(C)c1cccc(NC(=O)CCO)c1, C12H17NO2:

Rotational constants (GHz): 0.975, 0.308, 0.251

32
CC(C)c1cccc(NC(=O)CCO)c1
O 1.5223 -0.3182 1.4893
N 1.7858 -0.3357 -0.7773
C -1.8662 0.3951 -0.9397
C -2.8796 1.5750 1.0315
H 2.9875 0.3391 2.8559
H 3.5668 -1.8125 2.4722
H -3.9226 0.7608 -0.6473
H 2.4840 -0.4437 -1.4929
H -4.2550 -0.7865 1.2576
C 0.3565 0.2002 -2.6175
C -0.8862 0.5104 -3.1428
H -2.0320 1.3440 1.6770
C -1.9955 0.6099 -2.3080
H -3.7680 1.6518 1.6586
H -3.5291 -1.6332 -0.1151
H -2.5336 -1.1696 1.2650
H 1.2204 0.1261 -3.2660
C 2.2333 -0.4476 0.5047
H -2.6971 2.5451 0.5711
H 5.1863 -1.2096 2.1068
H -2.9644 0.8538 -2.7227
C 3.7178 -0.7428 0.6161
C 0.4955 -0.0151 -1.2440
C -0.6131 0.0796 -0.4083
O 3.9388 0.1893 2.8462
C -3.0662 0.4885 -0.0256
H 3.9578 -1.6204 0.0108
H -0.4897 -0.0900 0.6480
C 4.1263 -0.9682 2.0616
H 4.2745 0.1036 0.2082
H -0.9901 0.6784 -4.2054
C -3.3650 -0.8577 0.6322

CC(=O)O[C@H]1C[C@@H](Br)C(=O)O1, C6H7BrO4:

Rotational constants (GHz): 1.138, 0.603, 0.468

18
CC(=O)O[C@H]1C[C@@H](Br)C(=O)O1
O 1.7331 2.6909 -1.7555
C 1.4936 -0.3890 -0.0384
H -3.3428 0.0352 0.8648
H 2.6938 0.1430 -1.8147
C 1.7101 0.2744 -1.3824
Br 0.4549 -0.3231 -2.7402
H 0.6888 0.6351 1.7398
C 1.4421 1.7444 -1.0976
O -0.7314 -1.3384 1.8821
O 0.8201 1.8511 0.1147
C 0.5543 0.5839 0.6650
O -0.8134 0.3206 0.3725
H 1.0878 -1.3932 -0.0852
H -3.2147 -1.6858 1.3185
C -2.7943 -0.8915 0.7132
H -2.8618 -1.1461 -0.3428
H 2.4379 -0.4164 0.5058
C -1.3580 -0.6949 1.0802